Reaction enthalpies from bond strengths, computed (gas phase, 298.15 K, bond dissociation enthalpies in kJ/mol, ±2 kJ/mol)

CSCOC(=O)C(O)C(N)=O + [H][H] (hydrogen) → NC=O (formamide) + CSCOC(=O)CO; broken C-C in CSCOC(=O)C(O)C(N)=O 309.4, H-H in [H][H] (hydrogen) 435.4; formed C-H in NC=O (formamide) 392.6, C-H in CSCOC(=O)CO 353.9; ΔH 744.8 - 746.5 = -1.7 kJ/mol

CSCOC(=O)C(O)C1CC1 + ClCl (chlorine) → CSC(Cl)OC(=O)C(O)C1CC1 + Cl (hydrogen chloride); broken C-H in CSCOC(=O)C(O)C1CC1 395.0, Cl-Cl in ClCl (chlorine) 242.0; formed C-Cl in CSC(Cl)OC(=O)C(O)C1CC1 319.4, H-Cl in Cl (hydrogen chloride) 431.1; ΔH 637.0 - 750.5 = -113.5 kJ/mol